Enthalpies of isomers of C12H18SSi, calculated (isolated molecules, 298.15 K, machine-learned potential, ±0.01 eV)

| isomer | ΔH relative to the lowest isomer listed (eV) |
| --- | --- |
| C[Si](C)(C)/C=C\[C@H]1C[C@H]1c1cccs1 | 0.089 |
| C[Si](C)(C)/C=C\[C@H]1C[C@@H]1c1cccs1 | 0.056 |
| C[Si](C)(C)/C=C/[C@H]1C[C@@H]1c1cccs1 | 0.021 |
| C[Si](C)(C)/C=C/[C@H]1C[C@H]1c1cccs1 | 0.000 |